Calculated conformers (gas phase, atoms numbered as in the SMILES, hydrogens last, ±0.1 kcal/mol)

CCO[C@H]1C[C@H](C(=O)O)C[C@@H]1/N=C\c1ccccn1:

conformer: shape | ΔE (kcal/mol)
- 1: C1-C2-O3-C4 -176°; C2-O3-C4-C5 168°; C5-C6-C7-O8 17°; C6-C7-O9-H29 -177°; C10-C11-N12-C13 157° | 0.00
- 2: C1-C2-O3-C4 180°; C2-O3-C4-C5 165°; C5-C6-C7-O8 -106°; C6-C7-O9-H29 -178°; C10-C11-N12-C13 81° | 0.40
- 3: C1-C2-O3-C4 -174°; C2-O3-C4-C5 170°; C5-C6-C7-O8 -113°; C6-C7-O9-H29 -178°; C10-C11-N12-C13 78° | 0.57
- 4: C1-C2-O3-C4 -180°; C2-O3-C4-C5 165°; C5-C6-C7-O8 -12°; C6-C7-O9-H29 178°; C10-C11-N12-C13 88° | 0.59
- 5: C1-C2-O3-C4 -78°; C2-O3-C4-C5 132°; C5-C6-C7-O8 -17°; C6-C7-O9-H29 176°; C10-C11-N12-C13 134° | 0.75

CCO[C@H]1C[C@@H](C(=O)O)C[C@H]1/N=C/c1ccccn1:

- 1: C1-C2-O3-C4 177°; C2-O3-C4-C5 158°; C5-C6-C7-O8 -129°; C6-C7-O9-H29 -1°; C10-C11-N12-C13 -117°; hydrogen bond O9-H···O3 1.78 Å | 0.00
- 2: C1-C2-O3-C4 172°; C2-O3-C4-C5 156°; C5-C6-C7-O8 -129°; C6-C7-O9-H29 -2°; C10-C11-N12-C13 -115°; hydrogen bond O9-H···O3 1.77 Å | 0.03
- 3: C1-C2-O3-C4 176°; C2-O3-C4-C5 68°; C5-C6-C7-O8 -18°; C6-C7-O9-H29 177°; C10-C11-N12-C13 -143° | 0.22
- 4: C1-C2-O3-C4 -177°; C2-O3-C4-C5 172°; C5-C6-C7-O8 138°; C6-C7-O9-H29 -177°; C10-C11-N12-C13 -132° | 0.52
- 5: C1-C2-O3-C4 -85°; C2-O3-C4-C5 157°; C5-C6-C7-O8 -129°; C6-C7-O9-H29 -1°; C10-C11-N12-C13 -116°; hydrogen bond O9-H···O3 1.77 Å | 1.14

CO[C@H](C(=O)OCCO[Si](C)(C)C)c1ccc(Cl)c(O)c1:

- 1: C1-O2-C3-C4 -70°; O2-C3-C4-O5 -14°; C3-C4-O6-C7 -178°; C4-O6-C7-C8 -179°; O6-C7-C8-O9 78° | 0.00
- 2: C1-O2-C3-C4 -65°; O2-C3-C4-O5 146°; C3-C4-O6-C7 180°; C4-O6-C7-C8 -172°; O6-C7-C8-O9 65° | 0.05
- 3: C1-O2-C3-C4 -172°; O2-C3-C4-O5 -17°; C3-C4-O6-C7 -177°; C4-O6-C7-C8 -180°; O6-C7-C8-O9 80° | 0.67
- 4: C1-O2-C3-C4 -68°; O2-C3-C4-O5 -20°; C3-C4-O6-C7 176°; C4-O6-C7-C8 -179°; O6-C7-C8-O9 -69° | 0.86
- 5: C1-O2-C3-C4 -68°; O2-C3-C4-O5 -21°; C3-C4-O6-C7 174°; C4-O6-C7-C8 85°; O6-C7-C8-O9 174° | 2.09

CCc1cc2ccc(C(C)C)cc2o1:

- 1: C1-C2-C3-C4 -1°; C7-C8-C9-C10 62° | 0.00
- 2: C1-C2-C3-C4 116°; C7-C8-C9-C10 61° | 0.10
- 3: C1-C2-C3-C4 -116°; C7-C8-C9-C10 -108° | 0.18
- 4: C1-C2-C3-C4 -120°; C7-C8-C9-C10 110° | 0.18

CCSCCN:

- 1: C1-C2-S3-C4 63°; C2-S3-C4-C5 63°; S3-C4-C5-N6 58°; C4-C5-N6-H16 -50° | 0.00
- 2: C1-C2-S3-C4 -78°; C2-S3-C4-C5 -102°; S3-C4-C5-N6 61°; C4-C5-N6-H16 175° | 0.38
- 3: C1-C2-S3-C4 -99°; C2-S3-C4-C5 66°; S3-C4-C5-N6 63°; C4-C5-N6-H16 -176° | 0.74
- 4: C1-C2-S3-C4 -65°; C2-S3-C4-C5 99°; S3-C4-C5-N6 59°; C4-C5-N6-H16 59° | 0.86
- 5: C1-C2-S3-C4 172°; C2-S3-C4-C5 71°; S3-C4-C5-N6 178°; C4-C5-N6-H16 60° | 0.97

O=C(Nc1nncs1)c1ccccc1/C=C\c1ccccn1:

- 1: O1-C2-N3-C4 -2°; C2-N3-C4-N5 179°; O1-C2-C9-C10 -50°; C13-C14-C15-C16 -76°; C15-C16-C17-C18 143°; hydrogen bond N3-H···N22 1.89 Å | 0.00
- 2: O1-C2-N3-C4 -6°; C2-N3-C4-N5 -174°; O1-C2-C9-C10 -128°; C13-C14-C15-C16 -128°; C15-C16-C17-C18 -142° | 3.00